Electron affinities of radicals (calculated, gas phase, 298.15 K, ±0.5 kcal/mol):

radical,anion,electron affinity (kcal/mol)
[O]C(=O)COB(O)O,O=C([O-])COB(O)O,96.3
O=C(O)[CH]OB(O)O,O=C(O)[CH-]OB(O)O,47.5
[O]B(O)OCC(=O)O,O=C(O)COB([O-])O,91.7
COCCc1cccc([N]C(C)=O)c1,COCCc1cccc([N-]C(C)=O)c1,62.3
[CH2]C(=O)Nc1cccc(CCOC)c1,[CH2-]C(=O)Nc1cccc(CCOC)c1,45.4